**Computed geometry (gas phase, Å, at the energy minimum)**

CN(C)c1cccc(C(=O)NCF)c1, C10H13FN2O

Rotational constants (GHz): 1.679, 0.314, 0.271

27
C10H13FN2O
H 0.09 -3.93 2.56
C -0.42 2.22 -0.59
N -0.24 -2.17 1.52
C -0.86 4.23 -1.90
C 0.06 0.81 -0.65
H -1.35 4.55 -0.98
H 0.38 -4.06 0.83
H -0.36 2.34 -2.64
C -0.26 -0.00 0.43
H -0.83 0.45 1.23
C 1.25 -1.00 -1.66
F 0.31 4.98 -2.03
H 1.87 -1.40 -2.46
H -0.96 -2.31 3.45
N -0.57 2.85 -1.81
H 0.02 -0.86 3.17
H -1.63 -0.97 2.53
O -0.68 2.78 0.46
C 0.92 -1.83 -0.60
H -1.46 4.44 -2.78
H 1.57 -3.24 1.86
C 0.14 -1.35 0.47
C -0.72 -1.54 2.73
H 1.28 -2.84 -0.60
H 1.13 0.95 -2.53
C 0.50 -3.41 1.70
C 0.82 0.32 -1.71

CN(C)c1cccc(C(=O)NCS(C)(=O)=O)c1, C11H16N2O3S

Rotational constants (GHz): 1.023, 0.179, 0.166

33
C11H16N2O3S
N 3.10 0.61 1.23
C -1.15 -0.98 -0.56
H 3.63 1.61 3.00
N -2.51 -0.84 -0.50
H 3.25 0.45 -0.86
H -2.89 -0.19 0.17
C -2.18 0.63 -3.39
H -4.30 -1.58 -1.28
C 0.97 -0.20 0.41
H -2.41 1.47 -4.04
H -2.01 -0.48 2.04
H -2.82 -1.97 -2.20
C -0.39 -0.46 0.61
H 3.98 -0.13 3.01
H 4.77 0.41 0.01
C -0.97 -0.24 1.86
O -4.59 -0.32 -3.69
O -4.15 1.25 -1.81
C 3.96 0.77 2.39
C 3.73 0.08 0.04
H 1.74 0.89 3.53
H -0.61 0.40 3.87
C -0.18 0.24 2.89
C 1.77 0.31 1.44
H -1.49 0.93 -2.61
C 1.17 0.52 2.70
H -1.80 -0.21 -3.96
H 1.37 -0.42 -0.57
S -3.73 0.18 -2.67
C -3.33 -1.21 -1.60
H 4.97 0.98 2.05
H 3.71 -1.02 0.01
O -0.60 -1.49 -1.52

CNC(=O)c1cccc(C(=O)OC)c1, C10H11NO3

Rotational constants (GHz): 1.420, 0.355, 0.287

25
C10H11NO3
O 0.17 3.04 2.09
H 0.74 4.69 -1.27
C 0.30 0.24 2.29
C -0.07 -1.89 1.21
H 0.83 2.39 -0.90
C -0.92 -4.02 -2.28
H 0.29 -1.65 3.31
C 0.17 0.89 1.06
C 0.75 4.40 -0.22
H 1.70 4.70 0.22
O -0.63 -3.28 -1.09
H -0.11 -3.90 -3.00
C -0.51 -1.96 -1.27
C -0.22 -1.23 -0.01
H -0.04 4.90 0.31
C 0.30 2.39 1.06
H -0.25 0.62 -1.04
H -0.17 -2.96 1.26
H 0.49 0.83 3.17
C 0.19 -1.15 2.36
C -0.10 0.15 -0.08
H -1.85 -3.67 -2.72
O -0.63 -1.43 -2.35
N 0.56 2.97 -0.13
H -1.00 -5.05 -1.97

CNC(=O)c1cccc(C(F)(F)F)c1, C9H8F3NO

Rotational constants (GHz): 1.254, 0.384, 0.313

22
C9H8F3NO
F -2.11 3.62 0.58
C 1.54 2.09 -0.63
H 2.38 2.73 -0.86
C 1.72 0.71 -0.57
H -0.63 -4.22 1.08
C 0.92 -1.60 -0.21
H 0.14 3.71 -0.43
C 0.65 -0.13 -0.26
F -2.89 1.65 0.94
H -0.59 -1.89 1.12
C 0.29 2.64 -0.39
C -0.78 1.80 -0.09
O 1.87 -2.09 -0.79
C -2.15 2.38 0.09
H 1.11 -3.98 1.29
F -2.83 2.43 -1.06
H 2.68 0.26 -0.77
N 0.04 -2.35 0.50
C -0.61 0.42 -0.03
H -1.46 -0.21 0.17
H 0.45 -4.21 -0.33
C 0.26 -3.77 0.65

CNC(=O)c1cccc(C(N)=O)c1, C9H10N2O2

Rotational constants (GHz): 1.478, 0.468, 0.361

23
C9H10N2O2
H 1.77 -2.22 0.64
H 1.68 2.28 -3.17
H -1.14 0.82 -0.19
H 0.68 3.68 -3.16
N 1.06 2.89 -2.67
C 0.30 2.40 -1.64
O -0.69 2.98 -1.24
C -0.73 -1.61 1.16
H -3.67 -1.07 2.58
H -1.88 0.02 1.58
H -3.04 -2.63 2.00
C -0.14 0.41 -0.26
C -2.78 -1.68 2.47
C 2.44 -0.56 -0.56
C 1.51 -1.28 0.18
C 0.22 -0.79 0.34
C 0.78 1.12 -1.02
H -2.36 -1.89 3.46
N -1.83 -0.98 1.63
H 2.82 1.20 -1.71
H 3.45 -0.93 -0.66
O -0.52 -2.80 1.38
C 2.08 0.64 -1.16

CNC(=O)c1cccc(C2CC2)c1, C11H13NO

Rotational constants (GHz): 1.488, 0.468, 0.371

26
C11H13NO
H 0.54 -1.64 3.19
C -0.79 -0.31 0.37
H -4.65 -0.15 -1.01
H 3.79 -0.15 0.16
H 2.13 -0.37 -2.43
C 2.99 1.32 -1.28
C 1.63 -0.25 0.29
C 3.01 -0.04 -1.90
C -2.07 -0.00 -0.34
O -2.12 0.15 -1.55
H 3.91 1.88 -1.25
C 0.49 -1.17 2.22
C 2.90 0.09 -0.40
H 2.62 -1.04 2.02
H -5.23 0.36 0.59
H 3.94 -0.40 -2.30
H -4.43 1.52 -0.49
C -0.74 -0.91 1.63
H -3.06 0.19 1.43
H 0.30 0.44 -1.28
H -1.65 -1.20 2.15
C 1.67 -0.83 1.55
C 0.39 0.00 -0.29
N -3.18 0.10 0.44
H 2.09 1.91 -1.38
C -4.45 0.49 -0.15